Isomers, calculated (gas phase, 298.15 K)

C11H10N8O3S2 (±0.3 kcal/mol):

| isomer | relative enthalpy (kcal/mol) |
| --- | --- |
| O=S(=O)(c1nnc(NO)s1)N(/C=C/n1cncn1)c1ccccn1 | 0.0 |
| O=S(=O)(c1nnc(NO)s1)N(/C=C\n1cncn1)c1ccccn1 | 0.9 |

C16H15Br (±0.7 kcal/mol):

| isomer | relative enthalpy (kcal/mol) |
| --- | --- |
| BrC/C=C/c1cccc(Cc2ccccc2)c1 | 0.0 |
| Brc1cccc(/C=C/CCc2ccccc2)c1 | 1.9 |
| Brc1cc(Cc2ccccc2)cc(C2CC2)c1 | 9.3 |

C9H8FNO2S2 (±0.2 kcal/mol):

| isomer | relative enthalpy (kcal/mol) |
| --- | --- |
| C#Cc1ocnc1S[C@]1(F)CCS[C@@H]1O | 0.0 |
| C#Cc1ocnc1S[C@]1(F)CCS[C@H]1O | 1.9 |

C8H11NO3 (±0.2 kcal/mol):

| isomer | relative enthalpy (kcal/mol) |
| --- | --- |
| C=CCC(=O)O/N=C\CC(C)=O | 0.0 |
| C=CCC(=O)O/N=C/CC(C)=O | 0.5 |

C14H10N2O2 (±0.3 kcal/mol):

| isomer | relative enthalpy (kcal/mol) |
| --- | --- |
| N#Cc1ccc(CC(=O)/N=C/c2ccco2)cc1 | 0.0 |
| N#Cc1ccc(CC(=O)/N=C\c2ccco2)cc1 | 0.2 |

C12H20O2 (±0.2 kcal/mol):

| isomer | relative enthalpy (kcal/mol) |
| --- | --- |
| CC(C)(C)COC(=O)/C=C/C1CCC1 | 0.0 |
| CC(C)(C)COC(=O)/C=C\C1CCC1 | 1.8 |